Geometry of FC(F)[C@@H](F)CC(F)(F)F, C4H4F6, computed (isolated molecules, Å, at the energy minimum)

Rotational constants (GHz): 2.244, 0.745, 0.686

14
FC(F)[C@@H](F)CC(F)(F)F
F 0.8346 -1.3741 -1.9191
C -1.4425 0.6700 1.0561
F -2.5634 0.0805 1.4825
F 1.8858 -1.6468 -0.0221
F -0.7220 0.9879 2.1414
H -0.5142 -1.1788 0.6809
C 1.5254 -0.7287 -0.9525
H 1.2054 0.7279 0.5591
H -1.2917 -0.4558 -0.7343
F 0.4755 1.3317 -1.2102
C 0.6554 0.3199 -0.2892
H 2.4205 -0.2976 -1.3963
C -0.6786 -0.2483 0.1393
F -1.7903 1.8123 0.4645